Conformers (calculated, isolated molecules, atoms numbered as in the SMILES, hydrogens last, ±0.004 eV)

C[S@](=O)[C@H](O)/C=C/B(O)O

conformer: shape | relative energy (eV)
1: C1-S2-C4-O5 71°; S2-C4-O5-H15 36°; S2-C4-C6-C7 119°; C6-C7-B8-O9 -177°; C7-B8-O9-H18 0°; hydrogen bond O5-H···O3 2.00 Å | 0.000
2: C1-S2-C4-O5 72°; S2-C4-O5-H15 36°; S2-C4-C6-C7 -89°; C6-C7-B8-O9 -5°; C7-B8-O9-H18 179°; hydrogen bond O5-H···O3 2.00 Å | 0.027
3: C1-S2-C4-O5 71°; S2-C4-O5-H15 36°; S2-C4-C6-C7 -87°; C6-C7-B8-O9 13°; C7-B8-O9-H18 4°; hydrogen bond O5-H···O3 2.00 Å | 0.053

C[S@](=O)[C@@H](O)/C=C\B(O)O

1: C1-S2-C4-O5 160°; S2-C4-O5-H15 -46°; S2-C4-C6-C7 -69°; C6-C7-B8-O9 -23°; C7-B8-O9-H18 0°; hydrogen bond O5-H···O3 2.17 Å; hydrogen bond O9-H···O5 1.81 Å | 0.000
2: C1-S2-C4-O5 78°; S2-C4-O5-H15 29°; S2-C4-C6-C7 76°; C6-C7-B8-O9 -180°; C7-B8-O9-H18 179°; hydrogen bond O5-H···O3 1.90 Å | 0.133
3: C1-S2-C4-O5 -66°; S2-C4-O5-H15 171°; S2-C4-C6-C7 -140°; C6-C7-B8-O9 -18°; C7-B8-O9-H18 -179°; hydrogen bond O5-H···O9 1.79 Å | 0.313